Computed bond strengths (isolated molecules, 298.15 K, some bonds left out, from a machine-learned potential, ±0.6 kcal/mol)

CN(C(=O)Nc1onnc1N(O)CCO)C1CS1

bond: radicals formed; bond dissociation enthalpy (kcal/mol)
C-N: CN([C]=O)C1CS1 + [NH]c1onnc1N(O)CCO; 68.6
C-N: CN(C(=O)Nc1[c]nno1)C1CS1 + OCC[N]O; 89.0
C-N: CN(C(=O)Nc1onnc1[N]O)C1CS1 + [CH2]CO; 64.6
C-C: [CH2]N(O)c1nnoc1NC(=O)N(C)C1CS1 + [CH2]O; 83.3
C-O: [CH2]CN(O)c1nnoc1NC(=O)N(C)C1CS1 + hydroxyl radical, [OH]; 94.9
C-N: C[N]C(=O)Nc1onnc1N(O)CCO + [CH]1CS1; 89.0
C-H: [CH2]N(C(=O)Nc1onnc1N(O)CCO)C1CS1 + hydrogen atom, [H]; 95.6
N-H: CN(C(=O)[N]c1onnc1N(O)CCO)C1CS1 + hydrogen atom, [H]; 77.7
O-H: CN(C(=O)Nc1onnc1N([O])CCO)C1CS1 + hydrogen atom, [H]; 69.4
C-H: CN(C(=O)Nc1onnc1N(O)[CH]CO)C1CS1 + hydrogen atom, [H]; 95.4
C-H: CN(C(=O)Nc1onnc1N(O)C[CH]O)C1CS1 + hydrogen atom, [H]; 95.2
C-H: CN([C]1CS1)C(=O)Nc1onnc1N(O)CCO + hydrogen atom, [H]; 96.0
C-H: CN(C(=O)Nc1onnc1N(O)CCO)C1[CH]S1 + hydrogen atom, [H]; 98.7

CSc1cc2ccccc2o1

C-S: methyl radical, [CH3] + [S]c1cc2ccccc2o1; 60.8
C-S: C[S] + [c]1cc2ccccc2o1; 93.7
C-H: [CH2]Sc1cc2ccccc2o1 + hydrogen atom, [H]; 95.7
C-H: CSc1[c]c2ccccc2o1 + hydrogen atom, [H]; 120.4
C-H: CSc1cc2[c]cccc2o1 + hydrogen atom, [H]; 113.5
C-H: CSc1cc2c[c]ccc2o1 + hydrogen atom, [H]; 113.2
C-H: CSc1cc2cc[c]cc2o1 + hydrogen atom, [H]; 113.1
C-H: CSc1cc2ccc[c]c2o1 + hydrogen atom, [H]; 115.0

CS(=O)(=O)C(O)C(=O)OCC=O

C-S: methyl radical, [CH3] + O=CCOC(=O)C(O)[S](=O)=O; 71.5
C-S: C[S](=O)=O + O=CCOC(=O)[CH]O; 53.0
C-O: CS(=O)(=O)[CH]C(=O)OCC=O + hydroxyl radical, [OH]; 93.3
C-C: CS(=O)(=O)[CH]O + O=[C]OCC=O; 85.7
C-O: CS(=O)(=O)C(O)[C]=O + [O]CC=O; 102.4
C-O: CS(=O)(=O)C(O)C([O])=O + [CH2]C=O; 84.6
C-C: [CH2]OC(=O)C(O)S(C)(=O)=O + formyl radical, [CH]=O; 81.8
C-H: [CH2]S(=O)(=O)C(O)C(=O)OCC=O + hydrogen atom, [H]; 104.8
C-H: CS(=O)(=O)[C](O)C(=O)OCC=O + hydrogen atom, [H]; 87.6
C-H: CS(=O)(=O)C(O)C(=O)O[CH]C=O + hydrogen atom, [H]; 90.7
C-H: CS(=O)(=O)C(O)C(=O)OC[C]=O + hydrogen atom, [H]; 90.0

C#Cc1ccc2cccc(SC)c2c1

C-C: [C]#C + CSc1cccc2cc[c]cc12; 139.9
C-S: C#Cc1ccc2ccc[c]c2c1 + C[S]; 86.3
C-S: C#Cc1ccc2cccc([S])c2c1 + methyl radical, [CH3]; 65.3
C-H: [C]#Cc1ccc2cccc(SC)c2c1 + hydrogen atom, [H]; 130.2
C-H: C#Cc1[c]cc2cccc(SC)c2c1 + hydrogen atom, [H]; 114.1
C-H: C#Cc1c[c]c2cccc(SC)c2c1 + hydrogen atom, [H]; 113.2
C-H: C#Cc1ccc2[c]ccc(SC)c2c1 + hydrogen atom, [H]; 113.3
C-H: C#Cc1ccc2c[c]cc(SC)c2c1 + hydrogen atom, [H]; 112.8
C-H: C#Cc1ccc2cc[c]c(SC)c2c1 + hydrogen atom, [H]; 113.3
C-H: C#Cc1ccc2cccc(S[CH2])c2c1 + hydrogen atom, [H]; 94.5
C-H: C#Cc1[c]c2c(SC)cccc2cc1 + hydrogen atom, [H]; 114.1

Oc1ccnc(C2CC2)n1

C-O: hydroxyl radical, [OH] + [c]1ccnc(C2CC2)n1; 115.7
C-C: Oc1ccn[c]n1 + [CH]1CC1; 114.0
O-H: [O]c1ccnc(C2CC2)n1 + hydrogen atom, [H]; 103.0
C-H: Oc1[c]cnc(C2CC2)n1 + hydrogen atom, [H]; 120.9
C-H: Oc1c[c]nc(C2CC2)n1 + hydrogen atom, [H]; 111.6
C-H: Oc1ccnc([C]2CC2)n1 + hydrogen atom, [H]; 103.5
C-H: Oc1ccnc(C2[CH]C2)n1 + hydrogen atom, [H]; 109.1

C=CC(S)OC(=O)Cc1ccc(OC)cc1

C-C: vinyl radical, [CH]=C + COc1ccc(CC(=O)O[CH]S)cc1; 97.5
C-S: C=C[CH]OC(=O)Cc1ccc(OC)cc1 + sulfanyl radical, [SH]; 59.0
C-O: C=C[CH]S + COc1ccc(CC([O])=O)cc1; 71.1
C-O: C=CC([O])S + COc1ccc(C[C]=O)cc1; 96.6
C-C: C=CC(S)O[C]=O + [CH2]c1ccc(OC)cc1; 81.0
C-C: [CH2]C(=O)OC(S)C=C + COc1cc[c]cc1; 99.0
C-O: C=CC(S)OC(=O)Cc1cc[c]cc1 + methoxy radical, C[O]; 101.8
C-O: C=CC(S)OC(=O)Cc1ccc([O])cc1 + methyl radical, [CH3]; 64.7
C-H: [CH]=CC(S)OC(=O)Cc1ccc(OC)cc1 + hydrogen atom, [H]; 112.0
C-H: C=[C]C(S)OC(=O)Cc1ccc(OC)cc1 + hydrogen atom, [H]; 110.1
C-H: C=C[C](S)OC(=O)Cc1ccc(OC)cc1 + hydrogen atom, [H]; 84.3
S-H: C=CC([S])OC(=O)Cc1ccc(OC)cc1 + hydrogen atom, [H]; 87.5
C-H: C=CC(S)OC(=O)[CH]c1ccc(OC)cc1 + hydrogen atom, [H]; 82.6
C-H: C=CC(S)OC(=O)Cc1[c]cc(OC)cc1 + hydrogen atom, [H]; 112.5
C-H: C=CC(S)OC(=O)Cc1c[c]c(OC)cc1 + hydrogen atom, [H]; 112.7
C-H: [CH2]Oc1ccc(CC(=O)OC(S)C=C)cc1 + hydrogen atom, [H]; 98.1

COC(=O)c1cccc(NCF)c1

C-O: methyl radical, [CH3] + [O]C(=O)c1cccc(NCF)c1; 87.6
C-O: methoxy radical, C[O] + O=[C]c1cccc(NCF)c1; 100.6
C-C: CO[C]=O + FCNc1c[c]ccc1; 107.8
C-N: COC(=O)c1c[c]ccc1 + [NH]CF; 102.3
C-N: COC(=O)c1cccc([NH])c1 + [CH2]F; 81.4
C-F: [CH2]Nc1cccc(C(=O)OC)c1 + fluorine atom, [F]; 109.1
C-H: [CH2]OC(=O)c1cccc(NCF)c1 + hydrogen atom, [H]; 99.1
C-H: COC(=O)c1[c]ccc(NCF)c1 + hydrogen atom, [H]; 114.6
C-H: COC(=O)c1c[c]cc(NCF)c1 + hydrogen atom, [H]; 112.9
C-H: COC(=O)c1cc[c]c(NCF)c1 + hydrogen atom, [H]; 113.0
N-H: COC(=O)c1cccc([N]CF)c1 + hydrogen atom, [H]; 92.7
C-H: COC(=O)c1cccc(N[CH]F)c1 + hydrogen atom, [H]; 98.7
C-H: COC(=O)c1[c]c(NCF)ccc1 + hydrogen atom, [H]; 114.0